## Binding of pairs of molecules, calculated (gas phase, best geometry found, against the relaxed molecules far apart, from a machine-learned potential, ±0.1 kcal/mol)

{"pair": "C=C[C@@H](O)SC with c1cnc[nH]1", "energy_gained_on_contact_kcal_per_mol": 6.8, "closest_contact": "H···C 2.34 Å"}
{"pair": "c1ccncc1 (pyridine) with c1ccc2[nH]ccc2c1 (indole)", "energy_gained_on_contact_kcal_per_mol": 8.4, "closest_contact": "N···H 1.99 Å"}